Tautomers, computed (gas phase, 298.15 K, from a machine-learned potential, ±0.02 eV):

tautomer A: tautomer B; ΔH (A to B) (eV); ΔG (A to B) (eV); B at equilibrium (%)
C#CCNC(=O)C(N)N: C#CCNC(O)C(=N)N; 0.459; 0.489; <1
C#CCNC(=O)C(N)N: C#CCN=C(O)C(N)N; 0.543; 0.564; <1
C#CCNC(=O)C(N)N: C#CCNC(O)=C(N)N; 1.074; 1.063; <1
CCCC=Cc1cccc(C(N)=O)c1: CCCC=Cc1cccc(C(=N)O)c1; 0.494; 0.494; <1
CC(=O)Oc1cc(C)nc(Cl)n1: C=C1C=C(OC(C)=O)NC(Cl)=N1; 0.989; 1.018; <1
CC(=O)Oc1cc(C)nc(Cl)n1: C=C(O)Oc1cc(C)nc(Cl)n1; 0.857; 0.911; <1
CC(=O)Oc1cc(C)nc(Cl)n1: C=C1C=C(OC(C)=O)N=C(Cl)N1; 0.883; 0.910; <1
CC(=O)Oc1cc(C)nc(Cl)n1: C=C1C=C(OC(=C)O)NC(Cl)=N1; 2.095; 2.114; <1
O=C1C=CCC([SiH3])C1: OC1=CC([SiH3])CC=C1; 0.485; 0.495; <1
O=C1C=CCC([SiH3])C1: O=C1CC=CC([SiH3])C1; 0.083; 0.074; 5
O=C1C=CCC([SiH3])C1: OC1=CC([SiH3])C=CC1; 0.393; 0.392; <1
O=C1C=CCC([SiH3])C1: OC1=CC=CC([SiH3])C1; 0.385; 0.396; <1
CS(=O)(=O)C=CC[N+](=O)[O-]: CS(=O)(=O)C=CC=[N+]([O-])O; 0.230; 0.233; <1
CCCOC(=O)C(N)C#N: CCCOC(O)=C(N)C#N; 0.804; 0.777; <1
CCCOC(=O)C(N)C#N: CCCOC(O)C(=N)C#N; 0.888; 0.882; <1